## Bonds broken and formed, calculated (gas phase, 298.15 K, bond dissociation enthalpies in kcal/mol, machine-learned potential, ±0.5 kcal/mol)

NC(F)C(=O)OCCc1ccccc1 + S → SCCc1ccccc1 + NC(F)C(=O)O; broken C-O in NC(F)C(=O)OCCc1ccccc1 93.4, S-H in S 90.9; formed C-S in SCCc1ccccc1 75.9, O-H in NC(F)C(=O)O 111.7; ΔH 184.3 - 187.6 = -3.3 kcal/mol

N#CCCCCCl + [H][H] → CCCl + CCC#N; broken C-C in N#CCCCCCl 90.8, H-H in [H][H] 104.1; formed C-H in CCCl 101.5, C-H in CCC#N 102.9; ΔH 194.9 - 204.4 = -9.5 kcal/mol

C[Si](C)(C)C(F)Cl + CCl → C + C[Si](C)(CCl)C(F)Cl; broken H-C in C[Si](C)(C)C(F)Cl 101.3, C-Cl in CCl 83.6; formed H-C in C 104.7, C-Cl in C[Si](C)(CCl)C(F)Cl 81.1; ΔH 184.9 - 185.8 = -0.9 kcal/mol